Acidities (computed, isolated molecules, 298.15 K, from a machine-learned potential, ±0.6 kcal/mol)

**CN(C)C1CCCC(C(=O)O)C1**

{"ion_formed": "CN(C)C1CCCC(C(=O)[O-])C1", "atom": "O", "deprotonation_enthalpy_kcal_per_mol": 342.4}
{"ion_formed": "CN(C)C1CCC[C-](C(=O)O)C1", "atom": "C", "deprotonation_enthalpy_kcal_per_mol": 366.9}

**COC(=O)CC(=O)Nc1cccc(C(C)(C)C)c1**

{"ion_formed": "COC(=O)[CH-]C(=O)Nc1cccc(C(C)(C)C)c1", "atom": "C", "deprotonation_enthalpy_kcal_per_mol": 337.1}
{"ion_formed": "COC(=O)CC(=O)[N-]c1cccc(C(C)(C)C)c1", "atom": "N", "deprotonation_enthalpy_kcal_per_mol": 344.9}

**O=C(CCc1ccccc1)OP(=O)(O)O**

{"ion_formed": "O=C(CCc1ccccc1)OP(=O)([O-])O", "atom": "O", "deprotonation_enthalpy_kcal_per_mol": 321.1}
{"ion_formed": "O=C([CH-]Cc1ccccc1)OP(=O)(O)O", "atom": "C", "deprotonation_enthalpy_kcal_per_mol": 339.5}

**CC(C)c1coc(C(N)=O)n1**

{"ion_formed": "CC(C)c1coc(C([NH-])=O)n1", "atom": "N", "deprotonation_enthalpy_kcal_per_mol": 356.0}